**Effects of one substituent, calculated (gas phase, 298.15 K, machine-learned potential, ±0.6 kcal/mol)**

**Bond dissociation enthalpy**

substituent: molecule; product; bond dissociation enthalpy (kcal/mol)
cyano: CS(=O)(=O)c1cccc(C(=O)OCC#N)c1; CS(=O)(=O)c1cccc(C(=O)O[CH]C#N)c1 + [H]; 90.9
methoxycarbonyl: COC(=O)COC(=O)c1cccc(S(C)(=O)=O)c1; COC(=O)[CH]OC(=O)c1cccc(S(C)(=O)=O)c1 + [H]; 93.0
amino: CS(=O)(=O)c1cccc(C(=O)OCN)c1; CS(=O)(=O)c1cccc(C(=O)O[CH]N)c1 + [H]; 96.9
mercapto: CS(=O)(=O)c1cccc(C(=O)OCS)c1; CS(=O)(=O)c1cccc(C(=O)O[CH]S)c1 + [H]; 97.2
methyl: CCOC(=O)c1cccc(S(C)(=O)=O)c1; C[CH]OC(=O)c1cccc(S(C)(=O)=O)c1 + [H]; 97.8
nitro: CS(=O)(=O)c1cccc(C(=O)OC[N+](=O)[O-])c1; CS(=O)(=O)c1cccc(C(=O)O[CH][N+](=O)[O-])c1 + [H]; 98.0
acetoxy: CC(=O)OCOC(=O)c1cccc(S(C)(=O)=O)c1; CC(=O)O[CH]OC(=O)c1cccc(S(C)(=O)=O)c1 + [H]; 100.5
fluoro: CS(=O)(=O)c1cccc(C(=O)OCF)c1; CS(=O)(=O)c1cccc(C(=O)O[CH]F)c1 + [H]; 101.8

**Deprotonation enthalpy**

substituent: molecule; product; deprotonation enthalpy (kcal/mol)
hydroxy: Nc1ccc(C(N)(O)CO)cc1; Nc1ccc(C(N)([O-])CO)cc1; 355.0
formyl: Nc1ccc(C(N)(O)CC=O)cc1; Nc1ccc(C(N)([O-])CC=O)cc1; 357.7
2-thienyl: Nc1ccc(C(N)(O)Cc2cccs2)cc1; Nc1ccc(C(N)([O-])Cc2cccs2)cc1; 357.7
fluoro: Nc1ccc(C(N)(O)CF)cc1; Nc1ccc(C(N)([O-])CF)cc1; 361.2
aminomethyl: NCCC(N)(O)c1ccc(N)cc1; NCCC(N)([O-])c1ccc(N)cc1; 361.8
H: CC(N)(O)c1ccc(N)cc1; CC(N)([O-])c1ccc(N)cc1; 366.1